Enthalpies of isomers of C8H13F3O2Si (calculated, gas phase, 298.15 K, ±3 kJ/mol)

isomer: relative enthalpy (kJ/mol)
C[Si](C)(C)/C(O)=C/C(=O)CC(F)(F)F: 0.0
C[Si](C)(C)[C@H](C=O)/C=C\OC(F)(F)F: 61.6
C[Si](C)(C)/C=C/C(=O)COC(F)(F)F: 65.3